Conformers, calculated (isolated molecules, atoms numbered as in the SMILES, hydrogens last, from a machine-learned potential, ±0.1 kcal/mol)

**CC(=O)N[C@@H]1C[C@@H]1C#N**

conformer: shape, relative energy (kcal/mol)
1: C1-C2-N4-C5 -178°; C2-N4-C5-C6 -78°, 0.00
2: C1-C2-N4-C5 -173°; C2-N4-C5-C6 155°, 0.34
3: C1-C2-N4-C5 -12°; C2-N4-C5-C6 154°, 2.33
4: C1-C2-N4-C5 7°; C2-N4-C5-C6 -80°, 2.81

**CC(=O)N[C@@H]1C[C@@H]1C(N)=O**

1: C1-C2-N4-C5 -177°; C2-N4-C5-C6 -155°; C6-C7-C8-N9 152°; C7-C8-N9-H19 176°; hydrogen bond N4-H···O10 2.10 Å, 0.00
2: C1-C2-N4-C5 -173°; C2-N4-C5-C6 -162°; C6-C7-C8-N9 153°; C7-C8-N9-H19 2°; hydrogen bond N4-H···O10 2.11 Å, 0.05
3: C1-C2-N4-C5 -170°; C2-N4-C5-C6 139°; C6-C7-C8-N9 167°; C7-C8-N9-H19 168°, 0.56
4: C1-C2-N4-C5 -13°; C2-N4-C5-C6 -105°; C6-C7-C8-N9 149°; C7-C8-N9-H19 6°; hydrogen bond N4-H···O10 2.08 Å, 4.43

**CC(=O)N[C@@H]1C[C@H]1C1CC1**

1: C1-C2-N4-C5 174°; C2-N4-C5-C6 151°; C6-C7-C8-C9 63°, 0.00
2: C1-C2-N4-C5 174°; C2-N4-C5-C6 143°; C6-C7-C8-C9 13°, 0.41
3: C1-C2-N4-C5 -174°; C2-N4-C5-C6 -76°; C6-C7-C8-C9 -57°, 1.04
4: C1-C2-N4-C5 -10°; C2-N4-C5-C6 147°; C6-C7-C8-C9 -55°, 1.07
5: C1-C2-N4-C5 -9°; C2-N4-C5-C6 148°; C6-C7-C8-C9 -176°, 1.46

**CC(=O)N[C@@H]1C[C@@H]1CC#N**

1: C1-C2-N4-C5 -177°; C2-N4-C5-C6 141°; C6-C7-C8-C9 -19°, 0.00
2: C1-C2-N4-C5 172°; C2-N4-C5-C6 144°; C6-C7-C8-C9 80°, 0.74
3: C1-C2-N4-C5 -172°; C2-N4-C5-C6 -67°; C6-C7-C8-C9 -140°, 1.12
4: C1-C2-N4-C5 -11°; C2-N4-C5-C6 167°; C6-C7-C8-C9 -163°, 2.95
5: C1-C2-N4-C5 -175°; C2-N4-C5-C6 -66°; C6-C7-C8-C9 84°, 3.19

**CC(=O)N[C@@H]1C[C@H]1CC#N**

1: C1-C2-N4-C5 174°; C2-N4-C5-C6 136°; C6-C7-C8-C9 30°, 0.00
2: C1-C2-N4-C5 173°; C2-N4-C5-C6 143°; C6-C7-C8-C9 -81°, 0.63
3: C1-C2-N4-C5 -172°; C2-N4-C5-C6 -73°; C6-C7-C8-C9 151°, 1.47
4: C1-C2-N4-C5 -173°; C2-N4-C5-C6 -74°; C6-C7-C8-C9 152°, 1.57
5: C1-C2-N4-C5 -12°; C2-N4-C5-C6 151°; C6-C7-C8-C9 154°, 2.29

**CC(=O)N[C@@H]1C[C@@H]1CCl**

1: C1-C2-N4-C5 -173°; C2-N4-C5-C6 -71°; C6-C7-C8-Cl9 -145°, 0.00
2: C1-C2-N4-C5 175°; C2-N4-C5-C6 142°; C6-C7-C8-Cl9 77°, 0.73
3: C1-C2-N4-C5 11°; C2-N4-C5-C6 -78°; C6-C7-C8-Cl9 -148°, 1.65
4: C1-C2-N4-C5 -7°; C2-N4-C5-C6 168°; C6-C7-C8-Cl9 -161°, 2.30
5: C1-C2-N4-C5 173°; C2-N4-C5-C6 172°; C6-C7-C8-Cl9 -152°, 2.48